Deprotonation enthalpies (computed, isolated molecules, 298.15 K, from a machine-learned potential, ±0.02 eV)

NC(=O)c1nc(CO)cs1:

ion formed	atom	deprotonation enthalpy (eV)
[NH-]C(=O)c1nc(CO)cs1	N	15.178
NC(=O)c1nc(C[O-])cs1	O	15.709

NC(=O)c1nc(Cc2ccccc2)cs1:

ion formed	atom	deprotonation enthalpy (eV)
[NH-]C(=O)c1nc(Cc2ccccc2)cs1	N	15.373